Electron affinities of radicals (computed, gas phase, 298.15 K, ±0.5 kcal/mol)

| radical | anion | electron affinity (kcal/mol) |
| --- | --- | --- |
| C=CC1CC[C](C(=O)OC)C1 | C=CC1CC[C-](C(=O)OC)C1 | 32.8 |
| C=CC1CCC([CH]C#N)C1 | C=CC1CCC([CH-]C#N)C1 | 34.7 |
| [CH2]C(=O)NC1CCC(C=C)C1 | C=CC1CCC(NC([CH2-])=O)C1 | 36.8 |
| C=CC1CCC([S])C1 | C=CC1CCC([S-])C1 | 50.4 |
| C=CC1CCC([N]C(C)=O)C1 | C=CC1CCC([N-]C(C)=O)C1 | 63.2 |